# Conformers (computed, isolated molecules, atoms numbered as in the SMILES, hydrogens last, ±0.1 kcal/mol)

## CN(C)C/C=C\c1ccco1

conformer: shape | ΔE (kcal/mol)
1: C1-N2-C4-C5 -177°; N2-C4-C5-C6 84°; C5-C6-C7-C8 -24° | 0.00
2: C1-N2-C4-C5 -169°; N2-C4-C5-C6 -152°; C5-C6-C7-C8 173° | 0.00
3: C1-N2-C4-C5 170°; N2-C4-C5-C6 138°; C5-C6-C7-C8 -175° | 0.05
4: C1-N2-C4-C5 60°; N2-C4-C5-C6 103°; C5-C6-C7-C8 -179° | 1.15
5: C1-N2-C4-C5 61°; N2-C4-C5-C6 106°; C5-C6-C7-C8 180° | 1.17

## CO/C(C[N+](=O)[O-])=N/CC1CC1

1: C1-O2-C3-C4 177°; O2-C3-C4-N5 -73°; C3-C4-N5-O6 133°; C3-N8-C9-C10 -132°; N8-C9-C10-C11 84° | 0.00
2: C1-O2-C3-C4 -178°; O2-C3-C4-N5 109°; C3-C4-N5-O6 139°; C3-N8-C9-C10 119°; N8-C9-C10-C11 -34° | 0.11
3: C1-O2-C3-C4 178°; O2-C3-C4-N5 -78°; C3-C4-N5-O6 144°; C3-N8-C9-C10 100°; N8-C9-C10-C11 -38° | 0.45
4: C1-O2-C3-C4 -178°; O2-C3-C4-N5 78°; C3-C4-N5-O6 -139°; C3-N8-C9-C10 -100°; N8-C9-C10-C11 -150° | 0.57
5: C1-O2-C3-C4 -178°; O2-C3-C4-N5 98°; C3-C4-N5-O6 -81°; C3-N8-C9-C10 108°; N8-C9-C10-C11 79° | 0.68

## CO/C(C[N+](=O)[O-])=N\CC1CC1

1: C1-O2-C3-C4 -3°; O2-C3-C4-N5 74°; C3-C4-N5-O6 9°; C3-N8-C9-C10 -180°; N8-C9-C10-C11 -36° | 0.00
2: C1-O2-C3-C4 7°; O2-C3-C4-N5 72°; C3-C4-N5-O6 -175°; C3-N8-C9-C10 -105°; N8-C9-C10-C11 152° | 0.33
3: C1-O2-C3-C4 -3°; O2-C3-C4-N5 73°; C3-C4-N5-O6 -170°; C3-N8-C9-C10 175°; N8-C9-C10-C11 -156° | 0.34
4: C1-O2-C3-C4 -2°; O2-C3-C4-N5 74°; C3-C4-N5-O6 10°; C3-N8-C9-C10 101°; N8-C9-C10-C11 -157° | 0.40

## O=C(O)CCOC(=O)Cc1ccncc1

1: O1-C2-O3-H16 -3°; O1-C2-C4-C5 136°; C2-C4-C5-O6 -53°; C4-C5-O6-C7 152°; C5-O6-C7-O8 13° | 0.00
2: O1-C2-O3-H16 1°; O1-C2-C4-C5 -30°; C2-C4-C5-O6 -65°; C4-C5-O6-C7 150°; C5-O6-C7-O8 7° | 0.74
3: O1-C2-O3-H16 2°; O1-C2-C4-C5 -127°; C2-C4-C5-O6 48°; C4-C5-O6-C7 75°; C5-O6-C7-O8 4° | 0.97
4: O1-C2-O3-H16 -1°; O1-C2-C4-C5 -20°; C2-C4-C5-O6 -69°; C4-C5-O6-C7 178°; C5-O6-C7-O8 0° | 0.99
5: O1-C2-O3-H16 0°; O1-C2-C4-C5 1°; C2-C4-C5-O6 -174°; C4-C5-O6-C7 -80°; C5-O6-C7-O8 2° | 1.25

## OCC[C@@]12OCO[C@@H]1CCC[C@@H]2CC(F)F

1: H17-O1-C2-C3 51°; O1-C2-C3-C4 -74°; C2-C3-C4-O5 46°; C11-C12-C13-C14 150°; C12-C13-C14-F15 180°; C3 on C4 axial; O5 on C4 equatorial; O7 on C8 axial; C13 on C12 axial; hydrogen bond O1-H···O5 1.99 Å | 0.00
2: H17-O1-C2-C3 -52°; O1-C2-C3-C4 73°; C2-C3-C4-O5 -35°; C11-C12-C13-C14 73°; C12-C13-C14-F15 62°; hydrogen bond O1-H···O5 1.99 Å | 0.33
3: H17-O1-C2-C3 -72°; O1-C2-C3-C4 -80°; C2-C3-C4-O5 -66°; C11-C12-C13-C14 152°; C12-C13-C14-F15 -178°; C3 on C4 axial; O5 on C4 equatorial; O7 on C8 axial; C13 on C12 axial | 1.77
4: H17-O1-C2-C3 72°; O1-C2-C3-C4 58°; C2-C3-C4-O5 165°; C11-C12-C13-C14 61°; C12-C13-C14-F15 175°; C3 on C4 equatorial; O5 on C4 axial; O7 on C8 equatorial; C13 on C12 equatorial | 2.00
5: H17-O1-C2-C3 -72°; O1-C2-C3-C4 -79°; C2-C3-C4-O5 -66°; C11-C12-C13-C14 62°; C12-C13-C14-F15 -75°; C3 on C4 axial; O5 on C4 equatorial; O7 on C8 axial; C13 on C12 axial | 2.91

## OCC[C@@]12OCO[C@@H]1CCC[C@H]2CC(F)F

1: H17-O1-C2-C3 61°; O1-C2-C3-C4 -71°; C2-C3-C4-O5 23°; C11-C12-C13-C14 -72°; C12-C13-C14-F15 73°; C3 on C4 axial; O5 on C4 equatorial; O7 on C8 axial; C13 on C12 equatorial; hydrogen bond O1-H···O5 2.01 Å | 0.00
2: H17-O1-C2-C3 -179°; O1-C2-C3-C4 -83°; C2-C3-C4-O5 -68°; C11-C12-C13-C14 -82°; C12-C13-C14-F15 -57°; C3 on C4 axial; O5 on C4 equatorial; O7 on C8 axial; C13 on C12 equatorial | 0.26
3: H17-O1-C2-C3 -66°; O1-C2-C3-C4 171°; C2-C3-C4-O5 -66°; C11-C12-C13-C14 -80°; C12-C13-C14-F15 67°; C3 on C4 axial; O5 on C4 equatorial; O7 on C8 axial; C13 on C12 equatorial | 1.00
4: H17-O1-C2-C3 -53°; O1-C2-C3-C4 75°; C2-C3-C4-O5 -41°; C11-C12-C13-C14 22°; C12-C13-C14-F15 64°; C3 on C4 axial; O5 on C4 equatorial; O7 on C8 axial; C13 on C12 equatorial; hydrogen bond O1-H···O5 1.99 Å | 1.95
5: H17-O1-C2-C3 69°; O1-C2-C3-C4 179°; C2-C3-C4-O5 31°; C11-C12-C13-C14 -67°; C12-C13-C14-F15 -177°; C3 on C4 axial; O5 on C4 equatorial; O7 on C8 axial; C13 on C12 equatorial | 2.36